Proton affinities of CCc1cccc(C(=O)OC)n1, computed (gas phase, 298.15 K, ±0.02 eV)

ion formed	atom	proton affinity (eV)
CCc1cccc(C(=O)OC)[nH+]1	N	9.990
CCc1cccc(C(=[OH+])OC)n1	O	9.302